Reaction energies (calculated, gas phase, 298.15 K, ±0.6 kcal/mol):

reaction: type | heat of reaction (kcal/mol)
CSC1CN(C=O)CO1 + hydrogen peroxide (OO) → CSC1CN(C(=O)O)CO1 + water (O): oxidation of the C(=O)-H group with hydrogen peroxide | -83.9
CSC1CN(C=O)CO1 + chlorine (ClCl) → O=CN1COC(SCCl)C1 + hydrogen chloride (Cl): chlorination of a saturated carbon | -27.2
CSCNC(=O)CCF + chlorine (ClCl) → CSCNC(=O)C(Cl)CF + hydrogen chloride (Cl): chlorination of a saturated carbon | -27.6
CSCNC(=O)CCF + methane (C) → CCCF + CSCNC=O: exchange of groups with methane | 9.1
NC(CC=O)CC1CC1 + hydroxylamine (NO) → NC(CC=NO)CC1CC1 + water (O): oxime formation | -12.3
NC(CC=O)CC1CC1 + water (O) → NC(CC(O)O)CC1CC1: hydration of the carbonyl group | -9.4
CC(C)C1CCNO1 + methane (C) → CC1CCNO1 + propane (CCC): exchange of groups with methane | 3.8
CC(C)C1CCNO1 + chlorine (ClCl) → CC(CCl)C1CCNO1 + hydrogen chloride (Cl): chlorination of a saturated carbon | -28.4
N=C(CC(N)=O)C(N)=O + methane (C) → CC(=N)CC(N)=O + formamide (NC=O): exchange of groups with methane | 9.6
N=C(CC(N)=O)C(N)=O + water (O) → ammonia (N) + N=C(CC(N)=O)C(=O)O: hydrolysis of the C(=O)-N bond | 4.6
CC(=O)C(C)=CC(N)=O + hydrogen ([H][H]) → CC(=O)C(C)CC(N)=O: hydrogenation of the C=C bond | -29.8
CC(=O)C(C)=CC(N)=O + chlorine (ClCl) → CC(=O)C(=CC(N)=O)CCl + hydrogen chloride (Cl): chlorination of a saturated carbon | -27.6
CCCSCC=O + methanol (CO) → CCCSCC(O)OC: addition of methanol to the carbonyl group | -12.8
CCCSCC=O + chlorine (ClCl) → CC(Cl)CSCC=O + hydrogen chloride (Cl): chlorination of a saturated carbon | -30.7
CC1(C)CSC2NCC21 + chlorine (ClCl) → CC1(C)C(Cl)SC2NCC21 + hydrogen chloride (Cl): chlorination of a saturated carbon | -27.8
CC1(C)CSC2NCC21 + hydrogen peroxide (OO) → CC1(C)CS(=O)C2NCC21 + water (O): oxidation of the sulfur atom with hydrogen peroxide | -48.8